# Isomers, computed (isolated molecules, 298.15 K, ±0.3 kcal/mol)

## C6H9NS

isomer: relative enthalpy (kcal/mol)
- CC(C)c1cnsc1: 0.0
- C#CN1CC[C@@H](S)C1: 50.6

## C7H10N2O2

- N[C@@H]1C(=O)NC(=O)[C@H]1C1CC1: 0.0
- N[C@@H]1C(=O)NC(=O)[C@@H]1C1CC1: 0.2

## C13H20O6

- C=C[C@@]1(OC)CO[C@@]2(C(=O)O)[C@@H](OC)CCOC[C@H]21: 0.0
- C=C[C@@]1(OC)CO[C@]2(C(=O)O)[C@@H](OC)CCOC[C@@H]21: 3.8
- C=C[C@@]1(OC)CO[C@@]2(C(=O)O)[C@H]1COCC[C@H]2OC: 6.9
- C=C[C@@]1(OC)CO[C@@]2(C(=O)O)[C@H](OC)CCOC[C@@H]21: 7.3

## C15H23N5O4

- O=C(Nc1ncon1)[C@@]12CCNC[C@@H]1C[C@H]([C@@H](O)[C@@H]1CCON1)C2: 0.0
- O=C(Nc1ncon1)[C@@]12CCNC[C@@H]1C[C@H]([C@H](O)[C@@H]1CCON1)C2: 0.1
- O=C(Nc1ncon1)[C@@]12CCNC[C@H]1C[C@@H]([C@@H](O)[C@H]1CCON1)C2: 1.8
- O=C(Nc1ncon1)[C@@]12CCNC[C@@H]1C[C@@H]([C@@H](O)[C@H]1CCON1)C2: 3.6